## Conformers, computed (gas phase, atoms numbered as in the SMILES, hydrogens last, from a machine-learned potential, ±0.4 kJ/mol)

### CCO[C@@H]1NCNC[C@H]1C(=O)N[C@@H]1CC[C@](CO)(CCO)CO1

conformer,shape,relative energy (kJ/mol)
1,C1-C2-O3-C4 178°; C2-O3-C4-N5 -77°; C8-C9-C10-O11 11°; C9-C10-N12-C13 -157°; C10-N12-C13-C14 -157°; hydrogen bond N12-H···O3 2.17 Å; hydrogen bond O21-H···O18 2.12 Å,0.00
2,C1-C2-O3-C4 -81°; C2-O3-C4-N5 -66°; C8-C9-C10-O11 97°; C9-C10-N12-C13 -175°; C10-N12-C13-C14 -155°; hydrogen bond O21-H···O23 1.81 Å,20.38
3,C1-C2-O3-C4 111°; C2-O3-C4-N5 -62°; C8-C9-C10-O11 1°; C9-C10-N12-C13 -169°; C10-N12-C13-C14 -78°; hydrogen bond N12-H···O3 2.10 Å,31.47
4,C1-C2-O3-C4 72°; C2-O3-C4-N5 -94°; C8-C9-C10-O11 63°; C9-C10-N12-C13 -173°; C10-N12-C13-C14 -68°,33.72
5,C1-C2-O3-C4 -76°; C2-O3-C4-N5 -64°; C8-C9-C10-O11 124°; C9-C10-N12-C13 -176°; C10-N12-C13-C14 -76°,34.65

### CCO[C@@H]1NN[C@@H]2CC[C@@H](CCO)[C@H]21

conformer,shape,relative energy (kJ/mol)
1,C1-C2-O3-C4 -176°; C2-O3-C4-N5 -67°; C9-C10-C11-C12 -159°; C10-C11-C12-O13 -72°; C11-C12-O13-H33 64°; hydrogen bond O13-H···O3 2.00 Å,0.00
2,C1-C2-O3-C4 -178°; C2-O3-C4-N5 -66°; C9-C10-C11-C12 -66°; C10-C11-C12-O13 -61°; C11-C12-O13-H33 179°,10.57
3,C1-C2-O3-C4 -178°; C2-O3-C4-N5 -66°; C9-C10-C11-C12 -76°; C10-C11-C12-O13 65°; C11-C12-O13-H33 180°,13.74
4,C1-C2-O3-C4 -164°; C2-O3-C4-N5 60°; C9-C10-C11-C12 179°; C10-C11-C12-O13 29°; C11-C12-O13-H33 -91°; hydrogen bond O13-H···O3 2.02 Å,13.82
5,C1-C2-O3-C4 179°; C2-O3-C4-N5 -75°; C9-C10-C11-C12 -68°; C10-C11-C12-O13 177°; C11-C12-O13-H33 61°,18.55

### CCO[C@@H]1NN[C@@H]2CC[C@H](CCO)[C@@H]21

conformer,shape,relative energy (kJ/mol)
1,C1-C2-O3-C4 -178°; C2-O3-C4-N5 -64°; C9-C10-C11-C12 -176°; C10-C11-C12-O13 71°; C11-C12-O13-H33 27°; hydrogen bond O13-H···O3 2.11 Å,0.00
2,C1-C2-O3-C4 178°; C2-O3-C4-N5 -71°; C9-C10-C11-C12 -178°; C10-C11-C12-O13 -179°; C11-C12-O13-H33 56°,3.40
3,C1-C2-O3-C4 178°; C2-O3-C4-N5 -71°; C9-C10-C11-C12 -175°; C10-C11-C12-O13 -61°; C11-C12-O13-H33 63°,3.41
4,C1-C2-O3-C4 176°; C2-O3-C4-N5 -72°; C9-C10-C11-C12 65°; C10-C11-C12-O13 175°; C11-C12-O13-H33 178°,5.09
5,C1-C2-O3-C4 76°; C2-O3-C4-N5 -91°; C9-C10-C11-C12 174°; C10-C11-C12-O13 70°; C11-C12-O13-H33 177°,10.56

### CCO[C@@H]1NN[C@H]2CC[C@@H](CCO)[C@@H]21

conformer,shape,relative energy (kJ/mol)
1,C1-C2-O3-C4 -177°; C2-O3-C4-N5 -67°; C9-C10-C11-C12 175°; C10-C11-C12-O13 54°; C11-C12-O13-H33 -71°; hydrogen bond O13-H···O3 2.00 Å,0.00
2,C1-C2-O3-C4 179°; C2-O3-C4-N5 -70°; C9-C10-C11-C12 71°; C10-C11-C12-O13 78°; C11-C12-O13-H33 178°,19.85
3,C1-C2-O3-C4 -179°; C2-O3-C4-N5 -86°; C9-C10-C11-C12 -174°; C10-C11-C12-O13 -72°; C11-C12-O13-H33 -67°,20.16
4,C1-C2-O3-C4 71°; C2-O3-C4-N5 -102°; C9-C10-C11-C12 -175°; C10-C11-C12-O13 -72°; C11-C12-O13-H33 -66°,21.52
5,C1-C2-O3-C4 -80°; C2-O3-C4-N5 -86°; C9-C10-C11-C12 -175°; C10-C11-C12-O13 64°; C11-C12-O13-H33 63°,24.45

### CCO[C@@H]1O[C@@H](C(C)C)CC[C@@H](C(=O)Oc2cccs2)[C@@H]1C

conformer,shape,relative energy (kJ/mol)
1,C1-C2-O3-C4 179°; C2-O3-C4-O5 -66°; O5-C6-C7-C8 64°; C11-C12-C13-O14 90°; C12-C13-O15-C16 176°,0.00
2,C1-C2-O3-C4 87°; C2-O3-C4-O5 -76°; O5-C6-C7-C8 70°; C11-C12-C13-O14 88°; C12-C13-O15-C16 175°,3.08
3,C1-C2-O3-C4 176°; C2-O3-C4-O5 -67°; O5-C6-C7-C8 -54°; C11-C12-C13-O14 -121°; C12-C13-O15-C16 -179°,6.16
4,C1-C2-O3-C4 -86°; C2-O3-C4-O5 -69°; O5-C6-C7-C8 -165°; C11-C12-C13-O14 95°; C12-C13-O15-C16 173°,6.82
5,C1-C2-O3-C4 84°; C2-O3-C4-O5 -78°; O5-C6-C7-C8 -164°; C11-C12-C13-O14 92°; C12-C13-O15-C16 177°,8.68

### CCO[C@@H]1O[C@@H](F)[C@@H](O)[C@@](F)(S)[C@@H]2CCNC[C@]12O

conformer,shape,relative energy (kJ/mol)
1,C1-C2-O3-C4 -87°; C2-O3-C4-O5 -73°; C6-C8-O9-H28 -174°; C8-C10-S12-H29 -62°; C17-C18-O19-H38 179°; hydrogen bond O19-H···O9 1.96 Å,0.00
2,C1-C2-O3-C4 -180°; C2-O3-C4-O5 -73°; C6-C8-O9-H28 -53°; C8-C10-S12-H29 -42°; C17-C18-O19-H38 -71°; hydrogen bond O19-H···O3 2.17 Å,7.70
3,C1-C2-O3-C4 81°; C2-O3-C4-O5 -82°; C6-C8-O9-H28 179°; C8-C10-S12-H29 -49°; C17-C18-O19-H38 31°; C10 on C13 axial; O19 on C18 axial; C4 on C18 equatorial; hydrogen bond O19-H···N16 2.08 Å,7.83
4,C1-C2-O3-C4 86°; C2-O3-C4-O5 -78°; C6-C8-O9-H28 61°; C8-C10-S12-H29 44°; C17-C18-O19-H38 -72°; hydrogen bond O9-H···O19 1.85 Å,9.45
5,C1-C2-O3-C4 74°; C2-O3-C4-O5 -86°; C6-C8-O9-H28 -45°; C8-C10-S12-H29 -169°; C17-C18-O19-H38 32°; C10 on C13 axial; O19 on C18 axial; C4 on C18 equatorial; hydrogen bond O19-H···N16 2.09 Å,11.05